Conformers (computed, isolated molecules, atoms numbered as in the SMILES, hydrogens last, from a machine-learned potential, ±0.004 eV)

**CP(C)[C@@H]1CC[C@@H]1C(=O)O**

| conformer | shape | ΔE (eV) |
| --- | --- | --- |
| 1 | C1-P2-C4-C5 -68°; C6-C7-C8-O9 -14°; C7-C8-O10-H23 176° | 0.000 |
| 2 | C1-P2-C4-C5 -76°; C6-C7-C8-O9 165°; C7-C8-O10-H23 -174° | 0.015 |
| 3 | C1-P2-C4-C5 57°; C6-C7-C8-O9 -15°; C7-C8-O10-H23 179° | 0.072 |
| 4 | C1-P2-C4-C5 -72°; C6-C7-C8-O9 155°; C7-C8-O10-H23 -176° | 0.081 |
| 5 | C1-P2-C4-C5 -175°; C6-C7-C8-O9 129°; C7-C8-O10-H23 -8° | 0.134 |

**CP(C)[C@@H]1CC[C@@H]1C(C)(C)C**

| conformer | shape | ΔE (eV) |
| --- | --- | --- |
| 1 | C1-P2-C4-C5 -163°; C6-C7-C8-C9 70° | 0.000 |
| 2 | C1-P2-C4-C5 -63°; C6-C7-C8-C9 -46° | 0.128 |
| 3 | C1-P2-C4-C5 60°; C6-C7-C8-C9 -53° | 0.256 |
| 4 | C1-P2-C4-C5 73°; C6-C7-C8-C9 69° | 0.291 |

**CP(C)[C@@H]1CC[C@H]1C(C)(C)C**

| conformer | shape | ΔE (eV) |
| --- | --- | --- |
| 1 | C1-P2-C4-C5 -80°; C6-C7-C8-C9 51° | 0.000 |
| 2 | C1-P2-C4-C5 163°; C6-C7-C8-C9 -69° | 0.025 |
| 3 | C1-P2-C4-C5 41°; C6-C7-C8-C9 172° | 0.025 |
| 4 | C1-P2-C4-C5 91°; C6-C7-C8-C9 -50° | 0.106 |

**CP(C)[C@@H]1CC[C@@H]1C(F)(F)F**

| conformer | shape | ΔE (eV) |
| --- | --- | --- |
| 1 | C1-P2-C4-C5 -79°; C6-C7-C8-F9 -176° | 0.000 |
| 2 | C1-P2-C4-C5 -71°; C6-C7-C8-F9 -48° | 0.011 |
| 3 | C1-P2-C4-C5 39°; C6-C7-C8-F9 -44° | 0.053 |
| 4 | C1-P2-C4-C5 31°; C6-C7-C8-F9 -173° | 0.057 |
| 5 | C1-P2-C4-C5 173°; C6-C7-C8-F9 -49° | 0.113 |

**CP(C)[C@@H]1CC[C@H]1C(F)(F)F**

| conformer | shape | ΔE (eV) |
| --- | --- | --- |
| 1 | C1-P2-C4-C5 -170°; C6-C7-C8-F9 55° | 0.000 |
| 2 | C1-P2-C4-C5 62°; C6-C7-C8-F9 -71° | 0.031 |
| 3 | C1-P2-C4-C5 -61°; C6-C7-C8-F9 -71° | 0.050 |

**CP(C)[C@@H]1CC[C@@H]1C(F)F**

| conformer | shape | ΔE (eV) |
| --- | --- | --- |
| 1 | C1-P2-C4-C5 -174°; C6-C7-C8-F9 64° | 0.000 |
| 2 | C1-P2-C4-C5 -79°; C6-C7-C8-F9 -56° | 0.068 |
| 3 | C1-P2-C4-C5 -57°; C6-C7-C8-F9 72° | 0.088 |
| 4 | C1-P2-C4-C5 68°; C6-C7-C8-F9 -177° | 0.126 |
| 5 | C1-P2-C4-C5 59°; C6-C7-C8-F9 63° | 0.164 |